Bonds broken and formed, calculated (gas phase, 298.15 K, bond dissociation enthalpies in kcal/mol, ±0.4 kcal/mol):

O=C(CO)OO + hydrogen chloride (Cl) → O=C(CCl)OO + water (O)
Broken: C-O in O=C(CO)OO 88.8, Cl-H in hydrogen chloride (Cl) 103.0
Formed: C-Cl in O=C(CCl)OO 74.5, O-H in water (O) 118.6
ΔH = 191.8 - 193.1 = -1.3 kcal/mol

O=C(C[N+](=O)[O-])OO + hydrogen ([H][H]) → hydrogen peroxide (OO) + O=CC[N+](=O)[O-]
Broken: O-C in O=C(C[N+](=O)[O-])OO 79.7, H-H in hydrogen ([H][H]) 104.1
Formed: O-H in hydrogen peroxide (OO) 86.9, C-H in O=CC[N+](=O)[O-] 90.5
ΔH = 183.8 - 177.4 = 6.4 kcal/mol